## Bonds broken and formed, computed (gas phase, 298.15 K, bond dissociation enthalpies in kJ/mol, ±2 kJ/mol)

N#CCC(=O)NCBr + chloromethane, CCl → methane, C + N#CCC(=O)NC(Cl)Br; broken H-C in N#CCC(=O)NCBr 402.1, C-Cl in chloromethane, CCl 349.7; formed H-C in methane, C 438.0, C-Cl in N#CCC(=O)NC(Cl)Br 314.6; ΔH 751.8 - 752.6 = -0.8 kJ/mol